# Computed electron affinities of radicals (isolated molecules, 298.15 K, ±0.4 kcal/mol)

radical: anion | electron affinity (kcal/mol)
CC1CC1CC[O]: CC1CC1CC[O-] | 42.6